Interaction energies of methoxide, C[O-] and hydrogen, [H][H], O···H, computed (gas phase, molecules kept rigid in the shapes that they have in contact, zero with the same shapes far apart, ±0.004 eV):

distance (Å): energy (eV)
1.42: -0.120
1.62: -0.264
1.82: -0.296
2.02: -0.278
2.22: -0.243
2.52: -0.185
2.82: -0.137
3.32: -0.082
3.82: -0.051
4.82: -0.022
5.82: -0.012
7.82: -0.004